# Enthalpies of isomers (computed, gas phase, 298.15 K, machine-learned potential, ±0.018 eV)

## C4H5N3OS

isomer,enthalpy above the lowest of these (eV)
NC(=O)c1csc(N)n1,0.000
CC(=O)Nc1ncns1,0.226
NC(=O)c1nc(N)cs1,0.086
C=CCOc1nnns1,3.303

## C8H12O

isomer,enthalpy above the lowest of these (eV)
C1C[C@@H]2[C@H](C1)[C@H]2[C@@H]1CO1,0.610
C=CC(=C)/C=C/CCO,0.368
CCC(=O)/C=C\C1CC1,0.000
C(=C\[C@@H]1CO1)/CC1CC1,1.329
CC(C)[C@@H]1C=C1[C@H]1CO1,2.241